Proton affinities (calculated, isolated molecules, 298.15 K, from a machine-learned potential, ±0.02 eV):

O=CCc1ccc(C(F)(F)F)cc1

| ion formed | atom | proton affinity (eV) |
| --- | --- | --- |
| [OH+]=CCc1ccc(C(F)(F)F)cc1 | O | 8.197 |

O=CCc1ccc(Cl)cc1

| ion formed | atom | proton affinity (eV) |
| --- | --- | --- |
| [OH+]=CCc1ccc(Cl)cc1 | O | 8.328 |

O=CCc1ccc([N+](=O)[O-])cc1

| ion formed | atom | proton affinity (eV) |
| --- | --- | --- |
| O=[N+]([O-])c1ccc(CC=[OH+])cc1 | O | 8.064 |

O=CCc1ccco1

| ion formed | atom | proton affinity (eV) |
| --- | --- | --- |
| [OH+]=CCc1ccco1 | O | 8.405 |

O=CCc1cccs1

| ion formed | atom | proton affinity (eV) |
| --- | --- | --- |
| [OH+]=CCc1cccs1 | O | 8.328 |

C#CC(=S)CC(=O)OC

| ion formed | atom | proton affinity (eV) |
| --- | --- | --- |
| C#CC(=S)CC(=[OH+])OC | O | 8.931 |
| C#CC(=[SH+])CC(=O)OC | S | 8.890 |
| C#CC(=S)CC(=O)[OH+]C | O | 7.540 |

C#CC(=S)CCCl

| ion formed | atom | proton affinity (eV) |
| --- | --- | --- |
| C#CC(=[SH+])CCCl | S | 8.565 |

C#CC(=S)COC(F)(F)F

| ion formed | atom | proton affinity (eV) |
| --- | --- | --- |
| C#CC(=[SH+])COC(F)(F)F | S | 8.406 |

C#CC(=S)Cc1ccc(Cl)cc1

| ion formed | atom | proton affinity (eV) |
| --- | --- | --- |
| C#CC(=[SH+])Cc1ccc(Cl)cc1 | S | 8.674 |

C#CCC(=S)C(C)=O

| ion formed | atom | proton affinity (eV) |
| --- | --- | --- |
| C#CCC(=S)C(C)=[OH+] | O | 8.445 |
| C#CCC(=[SH+])C(C)=O | S | 8.361 |

C#CCC(=S)CC(F)F

| ion formed | atom | proton affinity (eV) |
| --- | --- | --- |
| C#CCC(=[SH+])CC(F)F | S | 8.430 |